## Electron affinities of radicals (computed, isolated molecules, 298.15 K, ±2 kJ/mol)

radical	anion	electron affinity (kJ/mol)
COc1ccc([NH])cc1	COc1ccc([NH-])cc1	131
CCc1ccc([S])cc1	CCc1ccc([S-])cc1	221
[O]c1cccc(Cl)c1	[O-]c1cccc(Cl)c1	254
O=Cc1cccc([S])c1	O=Cc1cccc([S-])c1	265